Relaxed molecules, calculated positions (bohr). Atoms in the order of the SMILES, hydrogens last

16
C5H5ClN2O3
N -2.234 -3.086 2.891
C -2.494 -0.918 1.568
O -4.107 0.662 1.959
C -0.612 -0.644 -0.620
C 2.114 -1.015 0.220
O 2.972 -2.827 1.312
N 3.446 1.097 -0.483
C 2.036 2.930 -1.730
O 2.848 4.887 -2.525
C -0.679 1.960 -1.838
Cl -1.724 1.904 -5.018
H -0.601 -4.057 2.765
H -3.318 -3.287 4.436
H -1.035 -2.124 -1.989
H 5.311 1.294 -0.146
H -1.926 3.219 -0.799

Bonds of each atom but hydrogen, with their lengths:
N1: C2 2.553, H12 1.904, H13 1.898
C2: N1 2.553, O3 2.292, C4 2.899
O3: C2 2.292
C4: C2 2.899, C5 2.877, C10 2.876, H14 2.060
C5: C4 2.877, O6 2.283, N7 2.594
O6: C5 2.283
N7: C5 2.594, C8 2.627, H15 1.905
C8: N7 2.627, O9 2.263, C10 2.885
O9: C8 2.263
C10: C4 2.876, C8 2.885, Cl11 3.348, H16 2.054
Cl11: C10 3.348

Double bonds: C2=O3, C5=O6, C8=O9

SMILES: NC(=O)[C@@H]1C(=O)NC(=O)[C@H]1Cl

24
C5H10NO7P
C -1.712 0.528 -5.629
C -1.107 -1.779 -4.129
O 0.687 -3.155 -4.441
O -2.790 -2.137 -2.239
C -2.104 -4.090 -0.502
N 0.204 -3.486 0.786
C 0.212 -1.583 2.498
O -1.707 -0.725 3.447
C 2.825 -0.595 3.195
O 2.708 1.964 3.974
P 1.323 3.900 2.120
O 1.295 2.992 -0.477
O 2.774 6.455 2.501
O -1.275 4.457 3.441
H -1.032 2.137 -4.534
H -3.738 0.721 -5.888
H -0.736 0.454 -7.428
H -1.862 -5.862 -1.503
H -3.644 -4.176 0.843
H 1.776 -3.714 -0.264
H 4.106 -0.791 1.593
H 3.547 -1.667 4.793
H 2.347 7.300 4.050
H -2.097 2.849 3.793

Bonds of each atom but hydrogen, with their lengths:
C1: C2 2.817, H15 2.062, H16 2.052, H17 2.048
C2: C1 2.817, O3 2.282, O4 2.556
O3: C2 2.282
O4: C2 2.556, C5 2.702
C5: O4 2.702, N6 2.711, H18 2.050, H19 2.046
N6: C5 2.711, C7 2.560, H20 1.904
C7: N6 2.560, O8 2.306, C9 2.879
O8: C7 2.306
C9: C7 2.879, O10 2.678, H21 2.061, H22 2.055
O10: C9 2.678, P11 3.017
P11: O10 3.017, O12 2.751, O13 2.963, O14 2.967
O12: P11 2.751
O13: P11 2.963, H23 1.815
O14: P11 2.967, H24 1.840

Double bonds: C2=O3, C7=O8, P11=O12

SMILES: CC(=O)OCNC(=O)COP(=O)(O)O

20
C10H9Cl
Cl -8.875 -0.396 -2.812
C -6.577 -1.896 -1.052
C -4.302 -0.899 -0.574
C -3.469 1.590 -1.347
C -1.116 2.519 -1.073
C 1.122 1.177 -0.123
C 1.665 -1.323 -0.786
C 3.809 -2.520 0.146
C 5.452 -1.240 1.748
C 4.952 1.259 2.393
C 2.819 2.458 1.451
H -7.151 -3.729 -0.375
H -3.037 -2.051 0.544
H -4.900 2.823 -2.131
H -0.818 4.486 -1.560
H 0.434 -2.310 -2.083
H 4.206 -4.448 -0.398
H 7.119 -2.174 2.466
H 6.229 2.275 3.623
H 2.439 4.405 1.949

Bonds of each atom but hydrogen, with their lengths:
Cl1: C2 3.260
C2: Cl1 3.260, C3 2.529, H12 2.037
C3: C2 2.529, C4 2.736, H13 2.044
C4: C3 2.736, C5 2.545, H14 2.045
C5: C4 2.545, C6 2.777, H15 2.048
C6: C5 2.777, C7 2.643, C11 2.645
C7: C6 2.643, C8 2.626, H16 2.042
C8: C7 2.626, C9 2.628, H17 2.042
C9: C8 2.628, C10 2.629, H18 2.041
C10: C9 2.629, C11 2.622, H19 2.043
C11: C6 2.645, C10 2.622, H20 2.045

Double bonds: C2=C3, C4=C5
Aromatic bonds: C6:C7, C6:C11, C7:C8, C8:C9, C9:C10, C10:C11

C2=C3 Z: Cl1 and C4 on the same side
C4=C5 Z: C3 and C6 on the same side

SMILES: Cl/C=C\C=C/c1ccccc1

20
C7H9NO3
C -4.198 2.837 -3.341
C -3.029 1.812 -1.341
C -0.355 1.242 -1.377
C 0.963 0.214 0.551
C -0.105 -0.553 3.067
C -0.805 -3.355 3.118
C 3.654 -0.341 0.226
O 5.068 -1.274 1.712
N 4.741 0.360 -2.351
O 5.583 2.492 -2.567
O 4.701 -1.282 -3.963
H -6.195 3.250 -3.308
H -3.165 3.279 -5.050
H -4.100 1.375 0.343
H 0.610 1.691 -3.127
H 1.307 -0.174 4.515
H -1.748 0.604 3.500
H -2.242 -3.774 1.704
H -1.535 -3.887 4.965
H 0.845 -4.517 2.720

Bonds of each atom but hydrogen, with their lengths:
C1: C2 2.533, H12 2.040, H13 2.045
C2: C1 2.533, C3 2.734, H14 2.043
C3: C2 2.734, C4 2.552, H15 2.048
C4: C3 2.552, C5 2.839, C7 2.767
C5: C4 2.839, C6 2.889, H16 2.058, H17 2.056
C6: C5 2.889, H18 2.059, H19 2.056, H20 2.057
C7: C4 2.767, O8 2.253, N9 2.883
O8: C7 2.253
N9: C7 2.883, O10 2.302, O11 2.301
O10: N9 2.302
O11: N9 2.301

Double bonds: C1=C2, C3=C4, C7=O8, N9=O10

C3=C4 E: C2 and C7 on opposite sides

SMILES: C=C/C=C(\CC)C(=O)[N+](=O)[O-]

14
C6H5NO2
C 3.177 4.572 4.254
C 3.116 2.473 3.381
C 3.048 -0.085 2.328
C 0.748 -0.576 0.870
C -1.132 -0.985 -0.342
C -3.402 -1.455 -1.810
N -2.722 -1.747 -4.562
O -2.134 -3.858 -5.268
O -2.785 0.151 -5.863
H 3.225 6.425 5.018
H 3.195 -1.461 3.856
H 4.686 -0.372 1.108
H -4.312 -3.211 -1.265
H -4.708 0.125 -1.708

Bonds of each atom but hydrogen, with their lengths:
C1: C2 2.274, H10 2.005
C2: C1 2.274, C3 2.767
C3: C2 2.767, C4 2.767, H11 2.061, H12 2.062
C4: C3 2.767, C5 2.274
C5: C4 2.274, C6 2.744
C6: C5 2.744, N7 2.850, H13 2.052, H14 2.052
N7: C6 2.850, O8 2.302, O9 2.302
O8: N7 2.302
O9: N7 2.302

Double bond: N7=O8
Triple bonds: C1#C2, C4#C5

SMILES: C#CCC#CC[N+](=O)[O-]

20
C6H10NO2P
C 0.206 3.854 -2.296
P -1.839 1.059 -2.163
C -4.635 2.512 -0.713
C -0.624 -0.532 0.709
C 1.483 -2.432 0.173
C 3.801 -1.204 -0.720
N 5.588 -0.159 -1.414
C 2.060 -4.062 2.479
O 0.922 -3.976 4.435
O 3.967 -5.665 2.015
H 2.103 3.336 -2.895
H 0.311 4.808 -0.470
H -0.569 5.162 -3.685
H -5.480 3.824 -2.055
H -6.030 1.062 -0.276
H -4.161 3.538 1.011
H -2.199 -1.584 1.525
H -0.007 0.833 2.126
H 0.885 -3.731 -1.319
H 4.219 -6.648 3.531

Bonds of each atom but hydrogen, with their lengths:
C1: P2 3.466, H11 2.056, H12 2.063, H13 2.059
P2: C1 3.466, C3 3.469, C4 3.501
C3: P2 3.469, H14 2.058, H15 2.059, H16 2.061
C4: P2 3.501, C5 2.887, H17 2.062, H18 2.062
C5: C4 2.887, C6 2.771, C8 2.882, H19 2.067
C6: C5 2.771, N7 2.183
N7: C6 2.183
C8: C5 2.882, O9 2.265, O10 2.534
O9: C8 2.265
O10: C8 2.534, H20 1.824

Double bond: C8=O9
Triple bond: C6#N7

C5 [C@@H]: H19, C6, C8 clockwise seen from C4

SMILES: CP(C)C[C@@H](C#N)C(=O)O

18
C7H7NO3
C -1.856 -0.497 5.057
C -1.307 -0.579 2.851
C -0.690 -0.594 0.143
C -1.441 1.878 -1.012
C 0.166 3.366 -2.222
N -0.708 5.748 -3.290
O 0.911 7.026 -4.340
O -2.933 6.325 -3.084
O 1.912 -0.987 -0.309
C 2.806 -3.371 0.087
C 1.550 -5.362 0.970
H -2.316 -0.432 7.011
H -1.773 -2.103 -0.775
H -3.392 2.448 -0.813
H 2.147 3.028 -2.532
H 4.774 -3.461 -0.439
H -0.395 -5.303 1.571
H 2.552 -7.129 1.130

Bonds of each atom but hydrogen, with their lengths:
C1: C2 2.275, H12 2.008
C2: C1 2.275, C3 2.777
C3: C2 2.777, C4 2.830, O9 2.670, H13 2.072
C4: C3 2.830, C5 2.502, H14 2.042
C5: C4 2.502, N6 2.753, H15 2.033
N6: C5 2.753, O7 2.315, O8 2.308
O7: N6 2.315
O8: N6 2.308
O9: C3 2.670, C10 2.577
C10: O9 2.577, C11 2.514, H16 2.039
C11: C10 2.514, H17 2.037, H18 2.038

Double bonds: C4=C5, N6=O7, C10=C11
Triple bond: C1#C2

C3 [C@@H]: H13, C4, O9 clockwise seen from C2
C4=C5 E: C3 and N6 on opposite sides

SMILES: C#C[C@@H](/C=C/[N+](=O)[O-])OC=C

15
C3H5BrN2O4
O 0.984 -3.948 -0.658
C 0.538 -1.722 -0.367
C -1.815 -0.609 -1.563
O -1.953 2.020 -0.930
N -4.138 3.223 -1.893
O -4.246 5.403 -1.323
O -5.558 1.944 -3.122
N 2.053 -0.108 0.946
C 4.152 -1.040 2.318
Br 3.282 -1.941 5.817
H -3.452 -1.618 -0.838
H -1.709 -0.863 -3.600
H 1.421 1.651 1.286
H 4.824 -2.767 1.456
H 5.619 0.375 2.474

Bonds of each atom but hydrogen, with their lengths:
O1: C2 2.289
C2: O1 2.289, C3 2.865, N8 2.574
C3: C2 2.865, O4 2.708, H11 2.055, H12 2.056
O4: C3 2.708, N5 2.674
N5: O4 2.674, O6 2.256, O7 2.272
O6: N5 2.256
O7: N5 2.272
N8: C2 2.574, C9 2.675, H13 1.900
C9: N8 2.675, Br10 3.716, H14 2.044, H15 2.044
Br10: C9 3.716

Double bonds: O1=C2, N5=O6

SMILES: O=C(CO[N+](=O)[O-])NCBr